**Computed electron affinities of radicals (gas phase, 298.15 K, from a machine-learned potential, ±0.5 kcal/mol)**

radical,anion,electron affinity (kcal/mol)
C[C](CC1CC1)C(C)=O,CC(=O)[C-](C)CC1CC1,33.9
C[C](CC(C)C)C(C)=O,CC(=O)[C-](C)CC(C)C,34.1
C[C](CCN)C(C)=O,CC(=O)[C-](C)CCN,36.6
C[C](CS)C(C)=O,CC(=O)[C-](C)CS,41.7
CC(=O)[CH]C(C)C(C)(C)C,CC(=O)[CH-]C(C)C(C)(C)C,42.1
[CH2]C(=O)CC(C)C(C)(C)C,[CH2-]C(=O)CC(C)C(C)(C)C,43.7
C[C](CC(C)=O)C(C)=O,CC(=O)C[C-](C)C(C)=O,44.7
[CH2]C(=O)C(C)CC1CC1,[CH2-]C(=O)C(C)CC1CC1,45.0
C[C](CF)C(C)=O,CC(=O)[C-](C)CF,45.3
[CH2]C(=O)C(C)CC(C)C,[CH2-]C(=O)C(C)CC(C)C,45.7
[CH2]C(=O)C(C)CCN,[CH2-]C(=O)C(C)CCN,46.9
[CH2]C(=O)CC(C)C(C)=O,[CH2-]C(=O)CC(C)C(C)=O,47.9
[CH2]C(=O)C(C)CC(C)=O,[CH2-]C(=O)C(C)CC(C)=O,48.8
[CH2]C(=O)C(C)CF,[CH2-]C(=O)C(C)CF,49.5
[CH2]C(=O)C(C)CS,[CH2-]C(=O)C(C)CS,50.0
CC(=O)[CH]C(C)C(C)=O,CC(=O)[CH-]C(C)C(C)=O,51.1
[CH2]C(=O)C(C)CBr,[CH2-]C(=O)C(C)CBr,51.6
C[C](C[N+](=O)[O-])C(C)=O,CC(=O)[C-](C)C[N+](=O)[O-],51.9
C[C](CS(C)(=O)=O)C(C)=O,CC(=O)[C-](C)CS(C)(=O)=O,53.1
CC(=O)C(C)C[S],CC(=O)C(C)C[S-],54.2
CC(=O)C(C)[CH]S(C)(=O)=O,CC(=O)C(C)[CH-]S(C)(=O)=O,54.8
[CH2]S(=O)(=O)CC(C)C(C)=O,[CH2-]S(=O)(=O)CC(C)C(C)=O,55.4
[CH2]C(=O)C(C)C[N+](=O)[O-],[CH2-]C(=O)C(C)C[N+](=O)[O-],55.7
[CH2]C(=O)C(C)CS(C)(=O)=O,[CH2-]C(=O)C(C)CS(C)(=O)=O,59.1